Proton affinities, calculated (gas phase, 298.15 K, from a machine-learned potential, ±0.02 eV):

C=COB(O)N1CC1:

ion formed: atom | proton affinity (eV)
C=COB(O)[NH+]1CC1: N | 9.645
C=C[OH+]B(O)N1CC1: O | 8.231
C=COB([OH2+])N1CC1: O | 8.094

O=C(CC1CCC1)C1CC2CNCCC2N1:

O=C(CC1CCC1)C1CC2CNCCC2[NH2+]1: N | 10.147
O=C(CC1CCC1)C1CC2C[NH2+]CCC2N1: N | 9.909

C=CCC1C2C(CC(=O)O)C12:

C=CCC1C2C(CC(O)=[OH+])C12: O | 8.887
C=CCC1C2C(CC(=O)[OH2+])C12: O | 7.953

O=C(O)C1CCCC(C2CC2)C1:

OC(=[OH+])C1CCCC(C2CC2)C1: O | 8.585

O=C1C=C(c2ccc([N+](=O)[O-])cc2)C(=O)O1:

O=C1OC(=[OH+])C=C1c1ccc([N+](=O)[O-])cc1: O | 8.079
O=C1C=C(c2ccc([N+](=O)[O-])cc2)C(=[OH+])O1: O | 7.904

CN(C)CNC(=O)OCC#N:

C[NH+](C)CNC(=O)OCC#N: N | 9.865